Distorted molecules, computed positions (bohr) and forces (hartree/bohr, ±0.00018). Atoms in the order of the SMILES, hydrogens last

# CP(C)[C@H]1O[C@H]1[S@](C)=O

Energy above the relaxed shape: 0.0072 hartree

atom x y z Fx Fy Fz
C1 -0.272 4.459 0.011 0.0080 0.0069 -0.0335
P2 1.950 1.996 -1.143 -0.0039 0.0025 0.0114
C3 2.294 2.919 -4.434 -0.0158 -0.0094 -0.0145
C4 -0.453 -0.413 -1.567 -0.0228 -0.0147 -0.0063
O5 0.290 -3.040 -1.470 0.0002 -0.0025 0.0050
C6 -1.372 -2.159 0.433 0.0289 0.0213 -0.0097
S7 -0.060 -1.806 3.524 0.0262 -0.0121 -0.0077
C8 -0.062 -5.169 4.115 -0.0286 0.0086 0.0343
O9 -1.984 -0.585 5.091 -0.0158 0.0034 0.0083
H10 -1.912 4.695 -1.290 0.0099 -0.0029 0.0103
H11 -0.881 3.982 1.871 -0.0043 0.0000 0.0142
H12 0.827 6.225 -0.036 -0.0071 -0.0038 0.0059
H13 3.202 1.402 -5.515 -0.0016 0.0015 0.0040
H14 3.525 4.515 -4.517 0.0080 0.0132 -0.0015
H15 0.481 3.385 -5.388 0.0098 -0.0018 0.0073
H16 -1.893 -0.119 -3.049 0.0087 0.0027 0.0043
H17 -3.240 -2.843 0.424 -0.0234 -0.0083 -0.0012
H18 1.111 -6.108 2.793 0.0089 -0.0088 -0.0148
H19 -2.074 -5.784 4.117 0.0138 0.0009 -0.0060
H20 0.618 -5.474 6.064 0.0009 0.0034 -0.0098

# CC(C)(C)[C@H](O)/C=C/C(=O)S(C)(=O)=O

Energy above the relaxed shape: 0.0873 hartree

atom x y z Fx Fy Fz
C1 1.768 4.133 -1.173 0.0047 0.0374 -0.0216
C2 -0.978 3.742 -0.420 -0.0048 -0.0200 -0.0565
C3 -1.293 3.465 2.289 0.0153 -0.0223 0.0371
C4 -2.459 5.989 -1.375 -0.0318 -0.0592 -0.0642
C5 -2.030 1.285 -1.897 0.0092 0.0099 0.0440
O6 -4.668 1.013 -1.485 0.0861 -0.1148 0.0647
C7 -0.484 -1.077 -1.090 -0.0955 0.0133 0.0058
C8 -1.732 -3.080 -0.004 0.0741 0.0402 -0.0123
C9 -0.132 -5.080 0.951 -0.0633 -0.0512 0.0030
O10 -1.043 -7.092 1.774 0.0262 0.0361 -0.0073
S11 3.200 -4.854 0.643 -0.0104 -0.1748 -0.1378
C12 4.082 -7.897 2.065 0.0117 -0.0176 -0.0743
O13 4.097 -2.984 2.095 0.0572 0.1256 0.0832
O14 3.843 -5.161 -2.123 -0.0184 0.0204 0.0700
H15 1.988 4.164 -3.330 -0.0014 -0.0014 0.0312
H16 3.001 2.779 -0.351 0.0113 -0.0156 0.0041
H17 2.461 6.033 -0.434 -0.0099 -0.0216 -0.0109
H18 -0.683 5.130 3.195 0.0047 0.0267 0.0121
H19 0.015 2.037 3.102 -0.0133 0.0004 -0.0064
H20 -3.215 3.139 2.869 -0.0069 -0.0063 0.0008
H21 -4.435 5.898 -0.986 -0.0162 -0.0043 0.0125
H22 -2.479 6.207 -3.495 0.0105 -0.0050 0.0175
H23 -1.820 7.582 -0.645 0.0322 0.0752 0.0349
H24 -1.649 1.638 -3.804 0.0051 0.0041 -0.0347
H25 -5.628 2.149 -2.158 -0.0662 0.0966 -0.0597
H26 1.426 -0.863 -1.462 0.0335 -0.0060 -0.0042
H27 -3.647 -2.929 0.419 -0.0292 -0.0060 0.0033
H28 3.072 -9.579 0.934 0.0300 0.0423 0.0240
H29 6.236 -7.891 1.937 -0.0307 -0.0034 -0.0024
H30 3.517 -7.979 3.920 -0.0139 0.0013 0.0440

# CC(=O)O[C@H](O)/C=C/C(=O)OC(F)(F)F

Energy above the relaxed shape: 0.0092 hartree

atom x y z Fx Fy Fz
C1 -4.060 7.024 2.468 0.0459 -0.0587 -0.0936
C2 -3.050 4.461 3.313 -0.0081 0.0139 0.0085
O3 -3.007 3.817 5.503 0.0020 -0.0045 0.0016
O4 -2.191 2.983 1.426 -0.0030 0.0077 -0.0014
C5 -1.292 0.546 2.255 0.0007 -0.0001 0.0017
O6 0.854 0.753 3.723 -0.0004 -0.0003 -0.0010
C7 -0.748 -0.897 -0.101 0.0000 0.0001 -0.0005
C8 1.409 -2.131 -0.491 -0.0001 0.0000 -0.0001
C9 1.757 -3.525 -2.877 -0.0001 -0.0004 -0.0004
O10 0.284 -3.745 -4.570 0.0002 0.0001 0.0003
O11 4.147 -4.600 -2.890 -0.0001 0.0000 -0.0001
C12 4.852 -5.969 -4.970 -0.0005 0.0003 0.0000
F13 4.866 -4.579 -7.046 0.0000 -0.0001 0.0002
F14 3.375 -7.951 -5.335 0.0001 0.0002 0.0001
F15 7.174 -6.776 -4.536 0.0003 -0.0001 0.0000
H16 -4.799 8.017 3.888 -0.0278 0.0366 0.0546
H17 -2.426 7.973 1.506 -0.0151 -0.0026 0.0124
H18 -5.394 6.628 0.873 0.0062 0.0076 0.0170
H19 -2.838 -0.326 3.311 0.0000 0.0001 0.0000
H20 0.316 1.442 5.319 -0.0004 0.0003 0.0005
H21 -2.219 -0.923 -1.522 0.0000 0.0000 0.0001
H22 2.921 -2.136 0.873 0.0002 0.0000 0.0002

# CC(C)[C@H]1C(=O)N[C@@H]1C1CC1

Energy above the relaxed shape: 0.0151 hartree

atom x y z Fx Fy Fz
C1 2.284 -0.031 -5.339 0.0123 -0.0241 -0.0016
C2 0.258 -0.286 -3.302 0.0216 0.0259 -0.0056
C3 -0.431 -2.954 -3.016 -0.0549 -0.0275 0.0221
C4 1.232 0.872 -0.851 -0.0012 -0.0206 0.0155
C5 1.560 3.694 -0.785 0.0298 0.0559 -0.0218
O6 2.845 5.277 -1.989 -0.0340 -0.0416 0.0296
N7 -0.125 3.988 1.166 0.0093 -0.0131 -0.0104
C8 -0.749 1.296 1.400 0.0108 0.0032 -0.0380
C9 -0.222 0.066 3.793 0.0141 -0.0017 0.0218
C10 -2.212 0.027 5.799 -0.0151 0.0253 0.0207
C11 -1.595 -2.318 4.466 0.0286 -0.0226 0.0127
H12 3.991 -1.225 -4.890 -0.0157 0.0135 0.0005
H13 1.622 -0.759 -7.156 -0.0033 0.0023 0.0016
H14 2.856 1.885 -5.569 0.0065 0.0141 -0.0018
H15 -1.352 0.863 -3.846 -0.0069 -0.0009 -0.0044
H16 -1.170 -3.827 -4.731 -0.0010 0.0059 -0.0029
H17 1.037 -4.174 -2.423 0.0235 -0.0069 0.0077
H18 -1.972 -3.215 -1.534 0.0161 0.0035 -0.0171
H19 2.936 -0.180 -0.222 -0.0081 0.0076 -0.0013
H20 -0.798 5.514 2.031 -0.0026 0.0094 0.0044
H21 -2.638 0.849 0.753 -0.0082 0.0011 -0.0010
H22 1.716 0.280 4.464 -0.0047 -0.0033 -0.0018
H23 -1.682 0.358 7.784 -0.0013 -0.0066 -0.0136
H24 -4.004 0.908 5.302 0.0035 -0.0012 0.0014
H25 -0.471 -3.737 5.496 -0.0095 0.0075 -0.0081
H26 -2.899 -3.058 3.136 -0.0097 -0.0052 -0.0087